A molecule relaxed and distorted, computed positions (Å). Atoms in the order of the SMILES, hydrogens last

## COC(F)(CCO)OC

4.62 eV higher:
atom x y z
C1 -1.51 -1.43 -0.53
O2 -1.07 -0.16 -0.05
C3 0.20 -0.15 0.54
F4 0.03 -0.83 1.71
C5 1.29 -0.71 -0.20
C6 1.53 0.28 -1.43
O7 0.51 0.02 -2.46
O8 0.42 1.14 0.93
C9 -0.49 1.75 1.94
H10 -0.94 -1.95 -1.14
H11 -1.52 -2.24 0.67
H12 -2.43 -1.38 -0.56
H13 2.26 -0.57 0.33
H14 1.07 -1.65 -0.54
H15 2.28 -0.13 -2.00
H16 1.73 1.27 -1.26
H17 -0.28 0.38 -1.93
H18 -1.50 2.06 1.16
H19 -0.28 2.86 2.22
H20 -0.99 1.14 2.67

Relaxed:
atom x y z
C1 -1.58 -1.45 -0.32
O2 -1.10 -0.15 0.00
C3 0.15 -0.09 0.61
F4 0.08 -0.87 1.77
C5 1.30 -0.61 -0.22
C6 1.52 0.18 -1.50
O7 0.44 0.05 -2.42
O8 0.40 1.20 0.96
C9 -0.61 1.83 1.75
H10 -1.02 -1.88 -1.15
H11 -1.52 -2.10 0.55
H12 -2.61 -1.32 -0.61
H13 2.19 -0.55 0.41
H14 1.13 -1.66 -0.45
H15 2.40 -0.20 -2.01
H16 1.69 1.23 -1.25
H17 -0.34 0.38 -1.97
H18 -1.51 2.00 1.16
H19 -0.18 2.78 2.05
H20 -0.84 1.23 2.62